Calculated positions (bohr), relaxed molecules. Atoms in no particular order

atom x y z
H1 -2.930 -1.393 1.725
H2 -1.920 5.439 3.178
C3 2.990 -2.119 -1.688
C4 -2.743 2.520 0.439
C5 2.084 -5.666 1.046
H6 5.760 0.493 -0.302
C7 -1.990 0.374 2.223
H8 0.315 -5.035 -2.554
H9 4.217 -0.035 -4.936
H10 4.128 -5.783 4.546
H11 -6.638 1.204 0.054
H12 -2.537 0.856 4.158
H13 -1.918 6.545 0.031
C14 -1.398 4.954 1.239
H15 1.049 -7.386 1.419
H16 0.650 4.738 1.164
C17 1.677 -4.344 -1.193
H18 1.391 -1.761 -5.378
H19 6.502 -1.849 3.673
C20 -5.608 2.914 0.574
H21 0.042 0.035 2.205
H22 -6.157 3.410 2.503
O23 1.115 1.647 -3.471
H24 -3.096 -0.658 -3.688
H25 -6.233 4.440 -0.666
H26 -2.973 3.837 -4.525
C27 2.458 -0.610 -4.034
C28 4.738 -1.238 0.077
C29 3.814 -4.765 2.804
C30 5.148 -2.549 2.312
Si31 -1.941 1.786 -2.932

Bonds of each atom but hydrogen, with their lengths:
C3: C17 2.631, C27 2.840, C28 2.636
C4: C7 2.890, C14 2.894, C20 2.895, Si31 3.542
C5: H15 2.042, C17 2.632, C29 2.626
C7: H1 2.062, C4 2.890, H12 2.068, H21 2.060
C14: H2 2.066, C4 2.894, H13 2.064, H16 2.061
C17: C3 2.631, C5 2.632, H8 2.046
C20: C4 2.895, H11 2.063, H22 2.066, H25 2.063
O23: C27 2.686, Si31 3.106
C27: C3 2.840, H9 2.059, H18 2.066, O23 2.686
C28: C3 2.636, H6 2.046, C30 2.623
C29: C5 2.626, H10 2.042, C30 2.633
C30: H19 2.043, C28 2.623, C29 2.633
Si31: C4 3.542, O23 3.106, H24 2.807, H26 2.795

Aromatic bonds: C3:C17, C3:C28, C5:C17, C5:C29, C28:C30, C29:C30

SMILES: CC(C)(C)[SiH2]OCc1ccccc1

Atoms in the order of the SMILES: C14, C4, C20, C7, Si31, O23, C27, C3, C28, C30, C29, C5, C17

---

atom x y z
C1 2.032 -5.322 5.827
O2 -4.096 4.921 -0.858
C3 -4.810 -1.381 0.859
C4 -1.238 1.443 0.240
O5 -6.127 -3.115 1.487
H6 -0.622 2.070 2.109
H7 3.807 0.926 0.897
H8 3.976 -4.660 5.934
C9 5.196 1.929 -2.781
N10 -5.641 1.032 0.289
C11 0.318 2.787 -4.100
H12 -1.583 3.202 -4.722
C13 0.810 1.986 -1.647
H14 2.056 -7.330 5.382
C15 -3.752 2.764 -0.230
H16 7.156 1.600 -2.303
C17 3.319 1.556 -0.985
H18 -1.679 -2.260 -1.433
C19 -0.551 -2.802 2.317
C20 -1.948 -1.388 0.422
C21 0.630 -3.926 3.908
C22 2.333 3.109 -5.756
H23 1.163 -5.080 7.676
H24 -7.486 1.503 0.283
N25 4.743 2.694 -5.142
H26 1.991 3.741 -7.669

Bonds of each atom but hydrogen, with their lengths:
C1: H8 2.056, H14 2.057, C21 2.756, H23 2.057
O2: C15 2.273
C3: O5 2.266, N10 2.615, C20 2.895
C4: H6 2.065, C13 2.837, C15 2.879, C20 2.924
O5: C3 2.266
C9: H16 2.044, C17 2.624, N25 2.523
N10: C3 2.615, C15 2.615, H24 1.904
C11: H12 2.043, C13 2.627, C22 2.628
C13: C4 2.837, C11 2.627, C17 2.630
C15: O2 2.273, C4 2.879, N10 2.615
C17: H7 2.044, C9 2.624, C13 2.630
C19: C20 2.746, C21 2.278
C20: C3 2.895, C4 2.924, H18 2.067, C19 2.746
C21: C1 2.756, C19 2.278
C22: C11 2.628, N25 2.521, H26 2.044
N25: C9 2.523, C22 2.521

Double bonds: O2=C15, C3=O5
Triple bond: C19#C21
Aromatic bonds: C9:C17, C9:N25, C11:C13, C11:C22, C13:C17, C22:N25

SMILES: CC#C[C@H]1C(=O)NC(=O)[C@@H]1c1ccncc1

Atoms in the order of the SMILES: C1, C21, C19, C20, C3, O5, N10, C15, O2, C4, C13, C17, C9, N25, C22, C11

---

atom x y z
H1 -2.304 -1.713 -0.608
C2 -0.684 -1.263 0.583
C3 1.431 -3.103 0.053
C4 0.144 1.459 0.079
O5 -3.571 3.696 -0.774
F6 3.468 -2.525 1.597
O7 -2.055 3.795 3.047
H8 0.836 -5.025 0.476
C9 0.795 1.868 -2.573
H10 2.072 -2.992 -1.901
H11 1.721 1.972 1.290
H12 -1.247 -1.395 2.558
N13 -2.010 3.171 0.831
N14 1.407 2.057 -4.659

Bonds of each atom but hydrogen, with their lengths:
C2: H1 2.060, C3 2.853, C4 2.889, H12 2.058
C3: C2 2.853, F6 2.621, H8 2.056, H10 2.059
C4: C2 2.889, C9 2.761, H11 2.053, N13 2.852
O5: N13 2.300
F6: C3 2.621
O7: N13 2.303
C9: C4 2.761, N14 2.182
N13: C4 2.852, O5 2.300, O7 2.303
N14: C9 2.182

Double bond: O7=N13
Triple bond: C9#N14

SMILES: N#C[C@H](CCF)[N+](=O)[O-]

Atoms in the order of the SMILES: N14, C9, C4, C2, C3, F6, N13, O7, O5

---

atom x y z
C1 0.641 -0.245 -1.433
O2 -2.794 -0.718 1.330
H3 -2.864 1.852 -1.611
H4 3.540 0.753 3.898
C5 -2.223 -0.076 -1.252
N6 -0.647 -0.096 2.801
H7 1.482 1.186 -2.639
H8 1.321 -2.101 -2.020
O9 3.573 0.671 2.079
C10 1.216 0.161 1.296
H11 -3.244 -1.390 -2.452

Bonds of each atom but hydrogen, with their lengths:
C1: C5 2.875, H7 2.052, H8 2.062, C10 2.818
O2: C5 2.721, N6 2.676
C5: C1 2.875, O2 2.721, H3 2.063, H11 2.052
N6: O2 2.676, C10 2.409
O9: H4 1.821, C10 2.535
C10: C1 2.818, N6 2.409, O9 2.535

Double bond: N6=C10

SMILES: OC1=NOCC1

Atoms in the order of the SMILES: O9, C10, N6, O2, C5, C1

---

atom x y z
H1 -4.619 2.816 7.798
C2 1.969 -0.116 -3.809
H3 2.651 -3.989 4.140
H4 -3.397 -0.898 2.048
H5 1.077 1.673 -7.372
C6 0.030 -0.878 4.244
H7 4.703 -3.202 -4.143
H8 -0.180 -4.535 2.501
H9 1.478 0.491 4.793
H10 4.068 -1.003 0.850
H11 3.966 -1.692 -7.007
C12 3.181 -2.326 -5.213
H13 0.840 2.673 0.438
H14 3.464 1.216 -3.279
H15 -5.571 5.704 1.995
H16 -0.814 -2.330 -1.880
C17 0.145 1.240 -5.588
H18 -1.481 0.037 -6.005
H19 -0.553 3.008 -4.806
H20 3.331 -3.954 -0.477
C21 1.260 -3.106 2.901
C22 -0.592 1.240 0.009
H23 -0.911 -1.502 5.966
H24 1.770 -3.774 -5.622
O25 -5.425 3.894 2.057
O26 -4.787 1.812 6.293
P27 -3.284 3.075 4.010
H28 -1.998 2.125 -1.203
O29 -1.641 5.158 4.794
C30 2.510 -2.302 0.434
C31 0.670 -0.974 -1.357
C32 -1.859 0.419 2.481

Bonds of each atom but hydrogen, with their lengths:
C2: C12 2.885, H14 2.071, C17 2.886, C31 2.904
C6: H9 2.067, C21 2.878, H23 2.059, C32 2.891
C12: C2 2.885, H7 2.056, H11 2.058, H24 2.063
C17: C2 2.886, H5 2.059, H18 2.065, H19 2.055
C21: H3 2.061, C6 2.878, H8 2.068, C30 2.880
C22: H13 2.071, H28 2.056, C31 2.891, C32 2.897
O25: H15 1.817, P27 3.011
O26: H1 1.817, P27 3.011
P27: O25 3.011, O26 3.011, O29 2.766, C32 3.380
O29: P27 2.766
C30: H10 2.071, H20 2.057, C21 2.880, C31 2.891
C31: C2 2.904, H16 2.077, C22 2.891, C30 2.891
C32: H4 2.071, C6 2.891, C22 2.897, P27 3.380

Double bond: P27=O29

SMILES: CC(C)[C@H]1CCC[C@@H](P(=O)(O)O)C1

Atoms in the order of the SMILES: C17, C2, C12, C31, C30, C21, C6, C32, P27, O29, O26, O25, C22

---

atom x y z
C1 0.992 -0.589 3.023
C2 1.872 1.861 2.266
O3 -0.533 0.270 -0.807
C4 1.030 4.424 -1.872
H5 -0.913 -4.526 -3.001
C6 0.901 2.288 -0.064
H7 -2.544 4.468 -2.694
H8 1.713 3.752 -3.702
O9 -1.319 5.694 -2.159
C10 -0.466 -1.466 1.104
H11 0.951 -5.884 -0.987
H12 1.381 -1.565 4.763
N13 -0.883 -5.476 -1.341
C14 -1.877 -3.859 0.668
H15 2.360 5.816 -1.160
H16 -1.883 -4.923 2.429
H17 3.056 3.137 3.315
H18 -3.840 -3.428 0.217

Bonds of each atom but hydrogen, with their lengths:
C1: C2 2.711, C10 2.565, H12 2.033
C2: C1 2.711, C6 2.560, H17 2.032
O3: C6 2.585, C10 2.583
C4: C6 2.801, H8 2.066, O9 2.686, H15 2.053
C6: C2 2.560, O3 2.585, C4 2.801
O9: C4 2.686, H7 1.814
C10: C1 2.565, O3 2.583, C14 2.812
N13: H5 1.913, H11 1.912, C14 2.764
C14: C10 2.812, N13 2.764, H16 2.057, H18 2.060

Aromatic bonds: C1:C2, C1:C10, C2:C6, O3:C6, O3:C10

SMILES: NCc1ccc(CO)o1

Atoms in the order of the SMILES: N13, C14, C10, C1, C2, C6, C4, O9, O3

---

atom x y z
C1 1.512 0.687 3.152
C2 0.389 2.367 4.839
N3 1.714 -0.722 -1.151
C4 -0.652 -2.497 -4.691
C5 1.060 -0.437 -3.681
O6 -4.253 0.124 -2.635
H7 -0.790 -4.103 -3.415
C8 -3.694 0.814 -7.466
H9 5.251 -2.496 7.290
Cl10 3.535 0.459 11.399
H11 -5.554 1.688 -7.532
C12 2.753 0.550 8.231
H13 -0.067 -3.103 -6.565
O14 -5.419 -3.371 -5.549
H15 -3.336 -0.247 -9.186
C16 0.823 0.814 0.480
H17 0.141 3.606 8.713
H18 4.127 -2.374 2.717
O19 1.834 1.248 -5.019
C20 3.894 -1.149 6.576
H21 -0.976 3.727 4.154
S22 -3.805 -1.302 -4.899
H23 -0.528 2.273 -0.064
C24 1.002 2.313 7.391
H25 -2.227 2.209 -7.127
C26 3.268 -1.075 4.039

Bonds of each atom but hydrogen, with their lengths:
C1: C2 2.632, C16 2.762, C26 2.641
C2: C1 2.632, H21 2.045, C24 2.625
N3: C5 2.629, C16 2.411
C4: C5 2.863, H7 2.056, H13 2.055, S22 3.378
C5: N3 2.629, C4 2.863, O19 2.287
O6: S22 2.713
C8: H11 2.056, H15 2.052, S22 3.329, H25 2.053
Cl10: C12 3.264
C12: Cl10 3.264, C20 2.632, C24 2.623
O14: S22 2.703
C16: C1 2.762, N3 2.411, H23 2.062
O19: C5 2.287
C20: H9 2.041, C12 2.632, C26 2.614
S22: C4 3.378, O6 2.713, C8 3.329, O14 2.703
C24: C2 2.625, C12 2.623, H17 2.040
C26: C1 2.641, H18 2.043, C20 2.614

Double bonds: N3=C16, C5=O19, O6=S22, O14=S22
Aromatic bonds: C1:C2, C1:C26, C2:C24, C12:C20, C12:C24, C20:C26

SMILES: CS(=O)(=O)CC(=O)/N=C/c1ccc(Cl)cc1

Atoms in the order of the SMILES: C8, S22, O6, O14, C4, C5, O19, N3, C16, C1, C26, C20, C12, Cl10, C24, C2

---

atom x y z
H1 -1.983 -4.506 -1.607
H2 4.599 -2.071 3.631
H3 -0.189 2.132 -5.759
H4 -2.186 2.300 1.245
C5 4.786 -0.129 2.986
C6 -3.025 -1.161 -0.805
H7 -3.601 -0.137 3.048
C8 -1.021 2.081 -3.885
C9 -1.290 -0.602 -3.033
H10 -2.844 3.038 -3.883
N11 0.256 -0.493 2.384
H12 0.500 -2.321 2.837
O13 2.181 3.197 1.401
C14 2.312 1.028 2.177
C15 -2.231 0.272 1.567
H16 5.576 1.019 4.497
H17 0.205 3.073 -2.553
O18 -0.191 -2.352 -4.031
H19 6.086 -0.056 1.396
O20 -3.010 -3.763 -0.286
H21 -4.932 -0.544 -1.334

Bonds of each atom but hydrogen, with their lengths:
C5: H2 2.055, C14 2.848, H16 2.056, H19 2.055
C6: C9 2.879, C15 2.883, O20 2.653, H21 2.073
C8: H3 2.051, C9 2.828, H10 2.059, H17 2.064
C9: C6 2.879, C8 2.828, O18 2.295
N11: H12 1.899, C14 2.566, C15 2.727
O13: C14 2.307
C14: C5 2.848, N11 2.566, O13 2.307
C15: H4 2.054, C6 2.883, H7 2.059, N11 2.727
O18: C9 2.295
O20: H1 1.831, C6 2.653

Double bonds: C9=O18, O13=C14

SMILES: CC(=O)NC[C@H](O)C(C)=O

Atoms in the order of the SMILES: C5, C14, O13, N11, C15, C6, O20, C9, C8, O18